## Electron affinities of radicals (computed, isolated molecules, 298.15 K, from a machine-learned potential, ±0.4 kcal/mol)

{"radical": "CC([NH])=C=O", "anion": "CC([NH-])=C=O", "electron_affinity_kcal_per_mol": 22.6}